Enthalpies of isomers (calculated, isolated molecules, 298.15 K):

**C14H11F3 (±0.3 kcal/mol)**

isomer	ΔH relative to the lowest isomer listed (kcal/mol)
C#CC/C=C\C(=C)c1ccc(C(F)(F)F)cc1	2.2
C#CC/C=C/C(=C)c1ccc(C(F)(F)F)cc1	0.0

**C14H10N2 (±0.3 kcal/mol)**

isomer	ΔH relative to the lowest isomer listed (kcal/mol)
N#Cc1ccc(/C=C\c2ccncc2)cc1	3.0
N#Cc1ccc(/C=C/c2ccncc2)cc1	0.0

**C6H14N2O4S (±0.6 kcal/mol)**

isomer	ΔH relative to the lowest isomer listed (kcal/mol)
CC(C)(C)CNS(=O)(=O)C[N+](=O)[O-]	54.7
CN(C)COC(=O)[C@@H](N)S(C)(=O)=O	0.0

**C11H10ClN7O (±0.3 kcal/mol)**

isomer	ΔH relative to the lowest isomer listed (kcal/mol)
O=C(Nc1nccnn1)N[C@@H]1c2nccnc2C[C@H]1Cl	0.0
O=C(Nc1nccnn1)N[C@@H]1c2nccnc2C[C@@H]1Cl	0.0

**C6H5F3N2O2S (±0.6 kcal/mol)**

isomer	ΔH relative to the lowest isomer listed (kcal/mol)
C=CCOc1nnc(OC(F)(F)F)s1	40.1
CS(=O)(=O)c1ncnc(F)c1C(F)F	20.4
NS(=O)(=O)c1cccc(C(F)(F)F)n1	0.0

**C14H18ClNO4S (±0.3 kcal/mol)**

isomer	ΔH relative to the lowest isomer listed (kcal/mol)
CCc1ccc(C(=O)O[C@@]2(C)C[C@H](Cl)[C@@H]2S(N)(=O)=O)cc1	3.5
CCc1ccc(C(=O)O[C@@]2(C)C[C@@H](Cl)[C@H]2S(N)(=O)=O)cc1	2.5
CCc1ccc(C(=O)O[C@@]2(C)C[C@H](Cl)[C@H]2S(N)(=O)=O)cc1	0.6
CCc1ccc(C(=O)O[C@@]2(C)C[C@@H](Cl)[C@@H]2S(N)(=O)=O)cc1	0.0

**C6H13NS2 (±0.4 kcal/mol)**

isomer	ΔH relative to the lowest isomer listed (kcal/mol)
C=CCSSCN(C)C	14.6
C=C(C)CSSCCN	0.0

**C7H12N4O2S (±0.2 kcal/mol)**

isomer	ΔH relative to the lowest isomer listed (kcal/mol)
O[C@@H](CO[C@H]1CCNC1)c1nnsn1	1.9
O[C@@H](CO[C@@H]1CCNC1)c1nnsn1	0.0